A distorted molecule: calculated positions (Å) and forces (eV/Å, ±0.009); atoms in the order of the SMILES, hydrogens last

CC(C)C[C@@H](O)N=O

Energy above the relaxed shape: 3.04 eV

atom	x (Å)	y (Å)	z (Å)	Fx (eV/Å)	Fy (eV/Å)	Fz (eV/Å)
C1	-2.02	0.11	-1.20	4.66	4.63	1.29
C2	-0.98	-0.16	-0.07	2.03	-2.60	-0.15
C3	-1.26	0.56	1.20	2.52	1.61	1.90
C4	0.51	0.07	-0.48	-1.12	5.10	-3.69
C5	1.63	-0.13	0.48	-0.78	-7.55	-3.44
O6	1.64	-1.66	0.61	-11.87	5.45	1.08
N7	2.87	0.25	-0.03	1.68	3.33	-1.33
O8	3.73	-0.54	-0.31	-0.44	-0.98	0.36
H9	-2.00	1.28	-1.34	0.25	-1.85	0.05
H10	-2.97	0.00	-0.95	-4.07	-1.37	1.28
H11	-1.75	-0.27	-2.12	0.45	-1.18	-1.83
H12	-0.86	-1.28	0.16	-1.16	1.28	-0.16
H13	-2.17	0.32	1.58	-3.04	-0.10	0.50
H14	-0.67	0.21	2.10	0.18	0.20	-1.35
H15	-1.09	1.70	1.21	-0.46	-1.60	-0.49
H16	0.70	-0.31	-1.52	0.22	-0.64	1.19
H17	0.56	1.24	-0.83	-0.06	-2.08	1.17
H18	1.52	0.33	1.35	-0.57	1.81	3.94
H19	2.42	-1.90	0.59	11.58	-3.46	-0.32